## Bonds broken and formed, calculated (isolated molecules, 298.15 K, bond dissociation enthalpies in kJ/mol, ±2 kJ/mol)

C=CS(=O)(=O)CCCO + chloromethane (CCl) -> methane (C) + C=CS(=O)(=O)CCC(O)Cl; broken H-C in C=CS(=O)(=O)CCCO 394.4, C-Cl in chloromethane (CCl) 349.7; formed H-C in methane (C) 438.0, C-Cl in C=CS(=O)(=O)CCC(O)Cl 347.7; ΔH 744.1 - 785.7 = -41.6 kJ/mol